Calculated geometry (gas phase, Å, at the energy minimum)

34
C10H19N3O2
H -2.7906 1.1577 1.3906
H -1.9426 1.7889 -2.0762
H 1.3600 -0.1354 3.5088
H -0.7811 -2.3363 0.2742
H 0.8684 0.8136 -3.0160
C -0.8982 1.8717 1.1387
H 2.3535 -0.0705 -1.2398
H -0.6396 2.7939 -2.7118
H -1.3377 3.1543 -1.1334
C 1.0180 -1.0788 3.0791
H 1.6775 -1.8599 0.2292
H -2.4048 2.5729 2.2845
O -1.2027 -1.0018 2.2244
N -0.2706 -2.0919 -0.5631
H 1.8856 -1.5583 2.6261
C 0.4331 0.3429 -2.1325
H 1.3614 0.4357 0.9704
H 0.1230 -3.1312 -2.2065
C 1.4410 -0.6106 -1.5046
C -0.0197 1.4263 -1.1581
C 0.8814 -1.2567 -0.2403
H -1.4696 0.2164 -0.1172
C -0.0240 -0.7676 2.0414
H 0.9729 -3.6457 -0.9103
H -0.4411 -0.2228 -2.4634
O -0.0407 2.6284 1.5621
N 0.0602 -3.3129 -1.2146
H 0.5994 -1.7059 3.8598
N -2.2024 1.9620 1.5119
C -0.5724 0.7886 0.1245
C -1.0449 2.3472 -1.8041
H 1.7307 -1.3864 -2.2154
C 0.4663 -0.1498 0.7447
H 0.8505 2.0219 -0.8632
SMILES: CC(=O)[C@@H]1[C@@H](C(N)=O)[C@H](C)CC[C@@H]1NN

34
C10H19N3O2
C -0.1320 -0.6106 -2.0943
H -1.7118 -1.8176 -1.2679
O -1.3239 2.1083 1.6200
H -1.7670 1.1876 -0.7690
O 1.4555 -1.1858 1.9915
H -1.0506 1.0478 3.8451
H -2.2689 -0.6028 -2.4046
H -0.6214 -0.4987 3.2131
C 0.8723 -0.8299 -0.9688
H -3.4263 -1.0730 0.4410
H 0.7251 1.1447 -0.1459
N 2.5389 0.5457 -1.9911
C 0.5874 0.1176 0.1979
H -0.9562 -1.0791 1.0778
C 2.6510 0.8311 1.5673
H 2.4913 -1.4770 -2.0031
H -3.5425 0.6401 0.8667
H 2.1792 1.7605 1.8956
H -4.0100 0.0964 -0.7431
H 0.7681 -1.8519 -0.5897
C -1.8722 0.1527 -0.4310
N -1.0503 0.3995 3.0771
C -3.2959 -0.0556 0.0662
N 2.2756 -0.7155 -1.3695
H 2.3165 0.5288 -2.9807
H 3.3436 0.4756 2.3240
H -0.0061 0.4004 -2.4899
C -0.8574 -0.0591 0.6934
H 3.1681 1.0479 0.6338
C 1.5748 -0.1814 1.3181
H 3.5298 0.7206 -1.9035
C -1.5601 -0.7829 -1.5942
C -1.1012 0.9283 1.8245
H 0.0766 -1.3128 -2.9067
SMILES: CC(=O)[C@@H]1[C@@H](C(N)=O)[C@H](C)CC[C@H]1NN

48
C17H28N2O
H 1.2779 -2.1202 3.9870
C -0.4519 2.0086 0.5569
C 2.2866 -1.6161 -3.2387
H -2.0518 0.3792 2.6189
C 3.2494 0.0389 -1.6465
H 3.0829 0.9320 -1.0473
H 3.7668 -0.6970 -1.0258
C -0.2409 -1.7511 -1.5742
H -1.4377 3.6136 3.0849
H -0.1885 -1.1669 3.7271
H 1.4100 0.2527 -2.7061
C 0.0946 3.7813 1.6361
C -1.5839 0.3328 -1.0337
C -2.5553 -0.2951 -0.0244
C 1.9518 -0.5497 -2.1986
H 1.4047 -1.9697 -3.7695
C -2.4541 1.2205 2.0476
H -2.1109 -1.1757 -2.4854
H 0.2001 1.4447 -1.3213
H 2.7620 -2.4770 -2.7629
H 1.7200 -0.2115 2.4361
H 0.5662 4.6916 1.9636
N 0.4415 3.0660 0.5955
H -4.1500 0.1527 1.3247
C 0.7275 -0.0986 0.0081
H -0.0431 -2.5037 -2.3368
H 0.0166 -2.7135 2.8979
C -1.3379 2.0969 1.5973
C 1.0675 -1.1283 -1.0768
H 2.9811 -1.2192 -3.9791
H 1.9447 -1.7641 1.6191
C 0.5363 -1.8228 3.2468
H -2.0451 -1.0429 0.5822
H -0.7064 -2.2745 -0.7374
H -3.0989 1.7874 2.7242
C 1.2002 -1.1130 2.0916
H -3.6894 1.5105 0.3117
H -2.1270 1.1490 -1.5229
C -3.2925 0.6755 0.8955
H 1.6613 -1.9162 -0.5968
H 3.9178 0.3120 -2.4630
N -0.9746 3.2407 2.2768
C -1.2055 -0.6952 -2.1088
H 1.6254 0.4448 0.3132
H -3.3104 -0.8239 -0.6133
O 0.1989 -0.7519 1.1619
C -0.2858 0.9450 -0.4775
H -0.7502 -0.1788 -2.9581
SMILES: CCO[C@@H]1[C@@H]2c3nc[nH]c3CCC[C@@H]2CC[C@H]1C(C)C